Bond dissociation enthalpy by substituent, computed (isolated molecules, 298.15 K, ±0.5 kcal/mol)

substituent: molecule | product | bond dissociation enthalpy (kcal/mol)
silyl: [SiH3]COCOCc1ccc(Cl)cc1 | [SiH3]COCO[CH]c1ccc(Cl)cc1 + [H] | 83.9
H: COCOCc1ccc(Cl)cc1 | COCO[CH]c1ccc(Cl)cc1 + [H] | 83.5
ethynyl: C#CCOCOCc1ccc(Cl)cc1 | C#CCOCO[CH]c1ccc(Cl)cc1 + [H] | 87.1
cyclobutyl: Clc1ccc(COCOCC2CCC2)cc1 | Clc1ccc([CH]OCOCC2CCC2)cc1 + [H] | 85.4
fluoro: FCOCOCc1ccc(Cl)cc1 | FCOCO[CH]c1ccc(Cl)cc1 + [H] | 85.7

vinyl: C=Cc1cocc1CO | C=Cc1[c]occ1CO + [H] | 119.8
hydroxy: OCc1cocc1O | OCc1co[c]c1O + [H] | 121.4
carboxy: O=C(O)c1cocc1CO | O=C(O)c1[c]occ1CO + [H] | 120.5
formyl: O=Cc1cocc1CO | O=Cc1[c]occ1CO + [H] | 119.5
cyclopropyl: OCc1cocc1C1CC1 | OCc1co[c]c1C1CC1 + [H] | 119.7

vinyl: C=CCC(O)(OC)OC | [CH2]OC(O)(CC=C)OC + [H] | 97.6
tert-butyl: COC(O)(CC(C)(C)C)OC | [CH2]OC(O)(CC(C)(C)C)OC + [H] | 96.6
H: COC(C)(O)OC | [CH2]OC(C)(O)OC + [H] | 96.8
methylsulfonyl: COC(O)(CS(C)(=O)=O)OC | [CH2]OC(O)(CS(C)(=O)=O)OC + [H] | 96.9
methoxycarbonyl: COC(=O)CC(O)(OC)OC | [CH2]OC(O)(CC(=O)OC)OC + [H] | 96.4